## Electron affinities of radicals (computed, isolated molecules, 298.15 K, from a machine-learned potential, ±3 kJ/mol)

{"radical": "COC=NC(=O)[CH]c1ccc(C#N)cc1", "anion": "COC=NC(=O)[CH-]c1ccc(C#N)cc1", "electron_affinity_kj_per_mol": 267}